Computed conformers (gas phase, atoms numbered as in the SMILES, hydrogens last, ±0.1 kcal/mol):

**O=C(F)CCC(=O)[C@H]1CO1**

conformer: shape | energy above the lowest (kcal/mol)
1: O1-C2-C4-C5 -4°; C2-C4-C5-C6 -69°; C4-C5-C6-O7 -24°; C5-C6-C8-C9 -55° | 0.00
2: O1-C2-C4-C5 12°; C2-C4-C5-C6 70°; C4-C5-C6-O7 1°; C5-C6-C8-C9 -56° | 1.38
3: O1-C2-C4-C5 2°; C2-C4-C5-C6 -177°; C4-C5-C6-O7 -5°; C5-C6-C8-C9 -53° | 1.77
4: O1-C2-C4-C5 157°; C2-C4-C5-C6 -59°; C4-C5-C6-O7 -8°; C5-C6-C8-C9 -55° | 2.20

**O=C(F)CCC(=O)CF**

1: O1-C2-C4-C5 7°; C2-C4-C5-C6 69°; C4-C5-C6-O7 9°; C5-C6-C8-F9 -12° | 0.00
2: O1-C2-C4-C5 3°; C2-C4-C5-C6 -178°; C4-C5-C6-O7 1°; C5-C6-C8-F9 -1° | 0.95
3: O1-C2-C4-C5 0°; C2-C4-C5-C6 67°; C4-C5-C6-O7 33°; C5-C6-C8-F9 -172° | 1.92
4: O1-C2-C4-C5 116°; C2-C4-C5-C6 178°; C4-C5-C6-O7 -2°; C5-C6-C8-F9 2° | 2.01
5: O1-C2-C4-C5 0°; C2-C4-C5-C6 -180°; C4-C5-C6-O7 0°; C5-C6-C8-F9 -180° | 2.91

**O=C(F)CCC(=O)F**

1: O1-C2-C4-C5 7°; C2-C4-C5-C6 69°; C4-C5-C6-O7 8° | 0.00
2: O1-C2-C4-C5 0°; C2-C4-C5-C6 -180°; C4-C5-C6-O7 0° | 0.34
3: O1-C2-C4-C5 -152°; C2-C4-C5-C6 60°; C4-C5-C6-O7 -2° | 1.70
4: O1-C2-C4-C5 2°; C2-C4-C5-C6 -177°; C4-C5-C6-O7 -124° | 1.81

**O=C(F)CCC(=O)Oc1ccccc1**

1: O1-C2-C4-C5 -7°; C2-C4-C5-C6 -67°; C4-C5-C6-O7 -13°; C5-C6-O8-C9 -178°; C6-O8-C9-C10 -114° | 0.00
2: O1-C2-C4-C5 -7°; C2-C4-C5-C6 -68°; C4-C5-C6-O7 -15°; C5-C6-O8-C9 -179°; C6-O8-C9-C10 -72° | 0.29
3: O1-C2-C4-C5 -1°; C2-C4-C5-C6 180°; C4-C5-C6-O7 0°; C5-C6-O8-C9 179°; C6-O8-C9-C10 63° | 0.92
4: O1-C2-C4-C5 0°; C2-C4-C5-C6 180°; C4-C5-C6-O7 1°; C5-C6-O8-C9 -180°; C6-O8-C9-C10 75° | 0.95
5: O1-C2-C4-C5 -1°; C2-C4-C5-C6 58°; C4-C5-C6-O7 -152°; C5-C6-O8-C9 -176°; C6-O8-C9-C10 -110° | 1.08

**O=C(F)CCC(=O)c1ccc(C(F)(F)F)cc1**

1: O1-C2-C4-C5 -13°; C2-C4-C5-C6 -69°; C4-C5-C6-O7 -5°; C5-C6-C8-C9 -178°; C10-C11-C12-F13 30° | 0.00
2: O1-C2-C4-C5 0°; C2-C4-C5-C6 180°; C4-C5-C6-O7 -1°; C5-C6-C8-C9 -180°; C10-C11-C12-F13 -91° | 0.40
3: O1-C2-C4-C5 1°; C2-C4-C5-C6 -70°; C4-C5-C6-O7 -40°; C5-C6-C8-C9 -31°; C10-C11-C12-F13 -92° | 1.21
4: O1-C2-C4-C5 -152°; C2-C4-C5-C6 59°; C4-C5-C6-O7 -2°; C5-C6-C8-C9 -179°; C10-C11-C12-F13 -27° | 1.45

**O=C(O)C(=O)CCC(=O)C(F)(F)F**

1: O1-C2-O3-H14 179°; O1-C2-C4-O5 -177°; C2-C4-C6-C7 173°; C4-C6-C7-C8 -67°; C6-C7-C8-O9 -6°; hydrogen bond O3-H···O5 2.04 Å | 0.00
2: O1-C2-O3-H14 178°; O1-C2-C4-O5 -172°; C2-C4-C6-C7 44°; C4-C6-C7-C8 48°; C6-C7-C8-O9 -19°; hydrogen bond O3-H···O5 2.01 Å | 1.13
3: O1-C2-O3-H14 -180°; O1-C2-C4-O5 179°; C2-C4-C6-C7 177°; C4-C6-C7-C8 176°; C6-C7-C8-O9 -8°; hydrogen bond O3-H···O5 2.03 Å | 1.34
4: O1-C2-O3-H14 -180°; O1-C2-C4-O5 179°; C2-C4-C6-C7 70°; C4-C6-C7-C8 -179°; C6-C7-C8-O9 5°; hydrogen bond O3-H···O5 2.03 Å | 2.03